Enthalpies of isomers, computed (isolated molecules, 298.15 K):

C13H15NO2 (±3 kJ/mol):

{"isomer": "COc1ccc(C2=C[C@@H](NC(C)=O)C2)cc1", "relative_enthalpy_kj_per_mol": 0.0}
{"isomer": "COc1ccc([C@@H]2C=C(NC(C)=O)C2)cc1", "relative_enthalpy_kj_per_mol": 4.7}

C8H16N4O (±1 kJ/mol):

{"isomer": "CO[C@@H](C)C[C@H](C)n1nnc(C)n1", "relative_enthalpy_kj_per_mol": 0.0}
{"isomer": "CO[C@@H](C)C[C@@H](C)n1nnc(C)n1", "relative_enthalpy_kj_per_mol": 3.7}

C11H8FN3O3 (±1.2 kJ/mol):

{"isomer": "O=C(Oc1cc(F)n[nH]1)c1ccccc1/C=N/O", "relative_enthalpy_kj_per_mol": 0.0}
{"isomer": "O=C(Oc1cc(F)n[nH]1)c1ccccc1/C=N\\O", "relative_enthalpy_kj_per_mol": 5.6}

C9H9F3O2 (±3 kJ/mol):

{"isomer": "OC[C@@H](O)c1ccc(C(F)(F)F)cc1", "relative_enthalpy_kj_per_mol": 0.0}
{"isomer": "CC(=O)O[C@H]1C=C[C@H](C(F)(F)F)C=C1", "relative_enthalpy_kj_per_mol": 28.0}
{"isomer": "COC(=O)[C@H]1C=C[C@H](C(F)(F)F)C=C1", "relative_enthalpy_kj_per_mol": 46.3}
{"isomer": "CC(=O)[C@H]1C=C[C@@H](OC(F)(F)F)C=C1", "relative_enthalpy_kj_per_mol": 80.5}
{"isomer": "C=C[C@@H](C#CC)OC(=O)CC(F)(F)F", "relative_enthalpy_kj_per_mol": 187.2}
{"isomer": "C#CC/C=C/OCC(=C)OC(F)(F)F", "relative_enthalpy_kj_per_mol": 327.0}

C7H14O4S2 (±2 kJ/mol):

{"isomer": "CS[C@@H]1CCC[C@@H](OS(=O)(=O)O)C1", "relative_enthalpy_kj_per_mol": 0.0}
{"isomer": "CSCC(=O)O[C@@H](C)CS(C)(=O)=O", "relative_enthalpy_kj_per_mol": 24.3}
{"isomer": "CS(=O)(=O)[C@@H]1CCC[C@H]1S(C)(=O)=O", "relative_enthalpy_kj_per_mol": 54.4}
{"isomer": "CS(=O)(=O)[C@@H]1CC[C@@H](S(C)(=O)=O)C1", "relative_enthalpy_kj_per_mol": 57.6}

C9H10N2O5 (±1.1 kJ/mol):

{"isomer": "O=C(O)O[C@@H](c1cnncc1CO)[C@@H]1CO1", "relative_enthalpy_kj_per_mol": 0.0}
{"isomer": "O=C(O)O[C@@H](c1cnncc1CO)[C@H]1CO1", "relative_enthalpy_kj_per_mol": 0.3}

C11H9ClS (±2 kJ/mol):

{"isomer": "Clc1cscc1Cc1ccccc1", "relative_enthalpy_kj_per_mol": 0.0}
{"isomer": "Clc1ccc(Cc2ccccc2)s1", "relative_enthalpy_kj_per_mol": 15.7}

C8H6N2 (±1.9 kJ/mol):

{"isomer": "c1cnc2cccnc2c1", "relative_enthalpy_kj_per_mol": 0.0}
{"isomer": "c1cc2cnccc2cn1", "relative_enthalpy_kj_per_mol": 15.1}
{"isomer": "C#CC(=C)c1ncccn1", "relative_enthalpy_kj_per_mol": 234.5}